Geometry, calculated (isolated molecules, Å, at the energy minimum)

CC(C)/C=C/C=C/C=C\[C@@H]1CO1, C11H16O:

Rotational constants (GHz): 2.561, 0.257, 0.249

28
CC(C)/C=C/C=C/C=C\[C@@H]1CO1
C 0.2817 -3.0749 -3.0684
C -0.7932 -2.2499 -2.3614
C -2.1005 -3.0370 -2.2852
C -0.3359 -1.8614 -0.9904
C -0.1155 -0.6059 -0.5738
C 0.3376 -0.2721 0.7596
C 0.5822 0.9859 1.1781
C 1.0470 1.2617 2.5225
C 1.3468 2.4523 3.0704
C 1.2499 3.8010 2.4732
C -0.0380 4.4916 2.3193
O 0.6564 3.9688 1.1869
H 0.5003 -3.9807 -2.4999
H 1.2069 -2.5100 -3.1713
H -0.0534 -3.3754 -4.0614
H -0.9659 -1.3358 -2.9353
H -2.8875 -2.4510 -1.8129
H -1.9592 -3.9473 -1.6994
H -2.4357 -3.3287 -3.2807
H -0.1684 -2.6802 -0.2930
H -0.2753 0.2192 -1.2611
H 0.4881 -1.0980 1.4489
H 0.4386 1.8175 0.5029
H 1.1794 0.3900 3.1551
H 1.7134 2.4606 4.0907
H 2.1193 4.4318 2.6309
H -0.0779 5.5716 2.3732
H -0.9411 3.9560 2.5826

CC(C)/C=C/C=C\C=C\[C@@H]1CO1, C11H16O:

Rotational constants (GHz): 2.444, 0.235, 0.228

28
CC(C)/C=C/C=C\C=C\[C@@H]1CO1
C -0.4501 2.2726 3.5137
C -1.1213 1.0837 2.8270
C -2.4809 0.7994 3.4632
C -1.2712 1.3432 1.3607
C -0.6782 0.6326 0.3900
C -0.8495 0.9234 -1.0197
C -0.2644 0.2734 -2.0484
C 0.6548 -0.8400 -1.9388
C 1.2186 -1.4343 -3.0020
C 2.1712 -2.5456 -2.8862
C 3.1936 -2.7802 -3.9098
O 2.0315 -3.6028 -3.8513
H 0.5371 2.4621 3.0954
H -0.3441 2.0910 4.5833
H -1.0511 3.1742 3.3844
H -0.4855 0.2030 2.9509
H -2.3731 0.5980 4.5290
H -3.1402 1.6618 3.3507
H -2.9636 -0.0576 2.9962
H -1.9098 2.1798 1.0831
H -0.0419 -0.1978 0.6741
H -1.5147 1.7466 -1.2540
H -0.4895 0.6049 -3.0552
H 0.9055 -1.2081 -0.9507
H 0.9829 -1.1022 -4.0075
H 2.3744 -2.8963 -1.8802
H 3.2404 -2.1155 -4.7638
H 4.1191 -3.2691 -3.6340

CC(C)\C=C/C=C/C=C/[C@@H]1CO1, C11H16O:

Rotational constants (GHz): 3.202, 0.220, 0.218

28
CC(C)\C=C/C=C/C=C/[C@@H]1CO1
C -0.5774 4.2145 0.9570
C -1.2222 2.8414 0.7764
C -2.7461 2.9599 0.8061
C -0.7565 1.9098 1.8535
C -0.1851 0.7027 1.7031
C 0.1040 0.0396 0.4486
C 0.6693 -1.1822 0.3759
C 0.9636 -1.8514 -0.8710
C 1.5160 -3.0715 -0.9569
C 1.7908 -3.7359 -2.2369
C 1.8048 -5.1970 -2.3503
O 3.0274 -4.4655 -2.3201
H 0.5086 4.1514 0.9036
H -0.8436 4.6333 1.9291
H -0.9217 4.9067 0.1885
H -0.9274 2.4501 -0.1983
H -3.2190 1.9952 0.6273
H -3.0806 3.3247 1.7787
H -3.0916 3.6617 0.0467
H -0.9153 2.2675 2.8670
H 0.0912 0.1552 2.5976
H -0.1488 0.5447 -0.4764
H 0.9257 -1.7040 1.2925
H 0.7164 -1.3197 -1.7850
H 1.7841 -3.6186 -0.0595
H 1.5609 -3.1626 -3.1284
H 1.6064 -5.7930 -1.4678
H 1.5659 -5.6569 -3.3009

CC(C)/C=C/C=C/C=C/CC(=O)O, C11H16O2:

Rotational constants (GHz): 3.379, 0.160, 0.157

29
CC(C)/C=C/C=C/C=C/CC(=O)O
C 3.0286 3.6939 -0.4593
C 2.0572 3.0306 -1.4347
C 2.6436 3.0243 -2.8454
C 1.7391 1.6375 -0.9905
C 0.5192 1.1963 -0.6512
C 0.2457 -0.1569 -0.2167
C -0.9748 -0.5989 0.1421
C -1.2393 -1.9508 0.5851
C -2.4502 -2.3899 0.9545
C -2.7164 -3.7889 1.3994
C -3.4544 -3.8545 2.7113
O -3.9820 -2.9336 3.2746
O -3.4825 -5.1155 3.1928
H 3.9644 3.1340 -0.4165
H 3.2609 4.7104 -0.7773
H 2.6123 3.7327 0.5461
H 1.1264 3.6039 -1.4449
H 3.5646 2.4392 -2.8704
H 2.8821 4.0378 -3.1687
H 1.9472 2.5885 -3.5602
H 2.5781 0.9462 -0.9408
H -0.3237 1.8795 -0.6960
H 1.0872 -0.8421 -0.1783
H -1.8176 0.0841 0.1083
H -0.3940 -2.6319 0.6164
H -3.2949 -1.7118 0.9419
H -3.3420 -4.3211 0.6761
H -1.7958 -4.3646 1.4886
H -3.9890 -5.0785 4.0138